Enthalpies of isomers (computed, isolated molecules, 298.15 K)

**C7H9Br (±0.8 kJ/mol)**

isomer,enthalpy above the lowest of these (kJ/mol)
Br/C=C\C=C/C1CC1,7.6
Br/C=C/C=C\C1CC1,9.1
Br/C=C/C=C/C1CC1,2.6
Br/C=C\C=C\C1CC1,0.0

**C13H14O2 (±1 kJ/mol)**

isomer,enthalpy above the lowest of these (kJ/mol)
Cc1ccc(/C=C\C=C/CC(=O)O)cc1,14.5
Cc1ccc(/C=C/C=C\CC(=O)O)cc1,5.1
Cc1ccc(/C=C\C=C\CC(=O)O)cc1,9.8
Cc1ccc(/C=C/C=C/CC(=O)O)cc1,0.0

**C10H18FNO2 (±3 kJ/mol)**

isomer,enthalpy above the lowest of these (kJ/mol)
CC(=O)N[C@@]1(F)CCCC[C@H](CO)C1,53.2
CC(C)(C)[C@@H]1[C@@H](C(=O)O)CC[C@]1(N)F,0.0

**C10H12BrClO (±2 kJ/mol)**

isomer,enthalpy above the lowest of these (kJ/mol)
CO[C@@H](Br)CCc1ccc(Cl)cc1,17.3
OCCC[C@@H](Br)c1ccc(Cl)cc1,0.0

**C5H6FNO (±0.8 kJ/mol)**

isomer,enthalpy above the lowest of these (kJ/mol)
C=C(/C=C/F)C(N)=O,0.0
C=C(/C=C\F)C(N)=O,3.3

**C9H14O (±0.8 kJ/mol)**

isomer,enthalpy above the lowest of these (kJ/mol)
C=C[C@@H]1CC[C@@H]([C@H]2CO2)C1,0.2
C=C[C@@H]1CC[C@@H]([C@@H]2CO2)C1,0.0
C=C[C@@H]1CC[C@H]([C@@H]2CO2)C1,0.0
C=C[C@@H]1CC[C@H]([C@H]2CO2)C1,0.2

**C7H12F3NO3S (±3 kJ/mol)**

isomer,enthalpy above the lowest of these (kJ/mol)
NS(=O)(=O)[C@@H]1CCC[C@@H](OC(F)(F)F)C1,0.6
NS(=O)(=O)[C@H]1CC[C@@H](OC(F)(F)F)CC1,0.0
NS(=O)(=O)[C@@H]1CC[C@H](CCC(F)(F)F)O1,39.9

**C12H20O2S (±1 kJ/mol)**

isomer,enthalpy above the lowest of these (kJ/mol)
C1C[C@@H]2CSCOC[C@@H]2[C@@H](OC2CC2)C1,3.5
C1C[C@@H]2CSCOC[C@H]2[C@@H](OC2CC2)C1,0.0
C1C[C@@H]2CSCOC[C@@H]2[C@H](OC2CC2)C1,3.2
C1C[C@@H]2CSCOC[C@H]2[C@H](OC2CC2)C1,5.0